Bonds broken and formed (computed, isolated molecules, 298.15 K, bond dissociation enthalpies in kcal/mol, ±0.5 kcal/mol)

N#CC1CCC(=O)C(S)C1 + chlorine (ClCl) -> N#CC1CCC(=O)C(S)C1Cl + hydrogen chloride (Cl): ΔH -26.7 kcal/mol
  broken: C-H in N#CC1CCC(=O)C(S)C1 99.7, Cl-Cl in chlorine (ClCl) 57.8
  formed: C-Cl in N#CC1CCC(=O)C(S)C1Cl 81.2, H-Cl in hydrogen chloride (Cl) 103.0